# Bonds broken and formed (calculated, gas phase, 298.15 K, bond dissociation enthalpies in kJ/mol, machine-learned potential, ±2 kJ/mol)

CC(=O)CC(=O)c1cccc(N)c1 + chloromethane (CCl) -> acetylacetone (CC(=O)CC(C)=O) + Nc1cccc(Cl)c1; broken C-C in CC(=O)CC(=O)c1cccc(N)c1 416, C-Cl in chloromethane (CCl) 350; formed C-C in acetylacetone (CC(=O)CC(C)=O) 358, C-Cl in Nc1cccc(Cl)c1 406; ΔH 766 - 764 = 2 kJ/mol

C#Cc1cncc(F)c1 + chlorine (ClCl) -> hydrogen chloride (Cl) + C#Cc1cncc(F)c1Cl; broken H-C in C#Cc1cncc(F)c1 486, Cl-Cl in chlorine (ClCl) 242; formed H-Cl in hydrogen chloride (Cl) 431, C-Cl in C#Cc1cncc(F)c1Cl 405; ΔH 728 - 836 = -108 kJ/mol

C#CCC1C=C1[SiH3] + hydrogen chloride (Cl) -> [SiH3]C1=CC1Cl + propyne (C#CC); broken C-C in C#CCC1C=C1[SiH3] 331, Cl-H in hydrogen chloride (Cl) 431; formed C-Cl in [SiH3]C1=CC1Cl 367, C-H in propyne (C#CC) 383; ΔH 762 - 750 = 12 kJ/mol